## Conformers, calculated (isolated molecules, atoms numbered as in the SMILES, hydrogens last, ±0.4 kJ/mol)

### CO[C@@H]1C[N@]1CC(=O)O

conformer	shape	energy above the lowest (kJ/mol)
1	C1-O2-C3-C4 159°; C4-N5-C6-C7 -174°; N5-C6-C7-O8 165°; C6-C7-O9-H18 2°; hydrogen bond O9-H···N5 1.93 Å	0.0
2	C1-O2-C3-C4 173°; C4-N5-C6-C7 -160°; N5-C6-C7-O8 18°; C6-C7-O9-H18 -177°	4.8
3	C1-O2-C3-C4 -92°; C4-N5-C6-C7 110°; N5-C6-C7-O8 -166°; C6-C7-O9-H18 -3°; hydrogen bond O9-H···N5 1.94 Å	6.9
4	C1-O2-C3-C4 -90°; C4-N5-C6-C7 -179°; N5-C6-C7-O8 169°; C6-C7-O9-H18 1°; hydrogen bond O9-H···N5 1.94 Å	8.2

### CO[C@@H]1C[N@@]1CF

conformer	shape	energy above the lowest (kJ/mol)
1	C1-O2-C3-C4 146°; C4-N5-C6-F7 35°	0.0
2	C1-O2-C3-C4 -89°; C4-N5-C6-F7 34°	5.5
3	C1-O2-C3-C4 145°; C4-N5-C6-F7 156°	8.5
4	C1-O2-C3-C4 145°; C4-N5-C6-F7 -88°	11.7
5	C1-O2-C3-C4 -88°; C4-N5-C6-F7 -90°	19.4

### CO[C@@H]1C[N@@]1N

conformer	shape	energy above the lowest (kJ/mol)
1	C1-O2-C3-C4 147°; C4-N5-N6-H13 -85°	0.0
2	C1-O2-C3-C4 -85°; C4-N5-N6-H13 -92°	8.4

### CO[C@@H]1C[N@]1N

conformer	shape	energy above the lowest (kJ/mol)
1	C1-O2-C3-C4 161°; C4-N5-N6-H13 -62°; hydrogen bond N6-H···O2 2.18 Å	0.0
2	C1-O2-C3-C4 156°; C4-N5-N6-H13 98°	1.3
3	C1-O2-C3-C4 -86°; C4-N5-N6-H13 175°; hydrogen bond N6-H···O2 2.11 Å	3.2
4	C1-O2-C3-C4 -90°; C4-N5-N6-H13 -26°	12.4

### CO[C@@H]1C[N@@]1SC

conformer	shape	energy above the lowest (kJ/mol)
1	C1-O2-C3-C4 147°; C4-N5-S6-C7 170°	0.0
2	C1-O2-C3-C4 146°; C4-N5-S6-C7 -106°	0.8
3	C1-O2-C3-C4 145°; C4-N5-S6-C7 -115°	1.0
4	C1-O2-C3-C4 -85°; C4-N5-S6-C7 176°	10.0
5	C1-O2-C3-C4 -85°; C4-N5-S6-C7 -164°	10.3